**Computed bonds broken and formed (isolated molecules, 298.15 K, bond dissociation enthalpies in kJ/mol, ±1.9 kJ/mol)**

CC(=O)CC=NCN + [H][H] → CC=O + CC=NCN: ΔH -17.3 kJ/mol
  broken: C-C in CC(=O)CC=NCN 301.6, H-H in [H][H] 435.4
  formed: C-H in CC=O 372.9, C-H in CC=NCN 381.4